# Interaction energies (computed, isolated molecules, molecules kept rigid in the shapes that they have in contact, zero with the same shapes far apart, ±0.004 eV)

## CF and Oc1ccccn1, F···H

{"distance_angstrom": 1.46, "interaction_energy_ev": -0.027}
{"distance_angstrom": 1.66, "interaction_energy_ev": -0.215}
{"distance_angstrom": 1.86, "interaction_energy_ev": -0.253}
{"distance_angstrom": 2.06, "interaction_energy_ev": -0.235}
{"distance_angstrom": 2.26, "interaction_energy_ev": -0.199}
{"distance_angstrom": 2.56, "interaction_energy_ev": -0.144}
{"distance_angstrom": 2.86, "interaction_energy_ev": -0.102}
{"distance_angstrom": 3.36, "interaction_energy_ev": -0.057}
{"distance_angstrom": 3.86, "interaction_energy_ev": -0.033}
{"distance_angstrom": 4.86, "interaction_energy_ev": -0.012}
{"distance_angstrom": 5.86, "interaction_energy_ev": -0.005}
{"distance_angstrom": 7.86, "interaction_energy_ev": -0.001}

## SC[C@@H]1CO1 and O=c1cc[nH]c(=O)[nH]1, O···H

{"distance_angstrom": 1.43, "interaction_energy_ev": -0.196}
{"distance_angstrom": 1.63, "interaction_energy_ev": -0.458}
{"distance_angstrom": 1.83, "interaction_energy_ev": -0.514}
{"distance_angstrom": 2.03, "interaction_energy_ev": -0.483}
{"distance_angstrom": 2.23, "interaction_energy_ev": -0.422}
{"distance_angstrom": 2.53, "interaction_energy_ev": -0.323}
{"distance_angstrom": 2.83, "interaction_energy_ev": -0.242}
{"distance_angstrom": 3.33, "interaction_energy_ev": -0.149}
{"distance_angstrom": 3.83, "interaction_energy_ev": -0.095}
{"distance_angstrom": 4.83, "interaction_energy_ev": -0.044}
{"distance_angstrom": 5.83, "interaction_energy_ev": -0.023}
{"distance_angstrom": 7.83, "interaction_energy_ev": -0.009}

## [SiH3]OCCCl and FC(F)F, Si···F

{"distance_angstrom": 2.89, "interaction_energy_ev": -0.126}
{"distance_angstrom": 3.09, "interaction_energy_ev": -0.191}
{"distance_angstrom": 3.29, "interaction_energy_ev": -0.205}
{"distance_angstrom": 3.49, "interaction_energy_ev": -0.197}
{"distance_angstrom": 3.69, "interaction_energy_ev": -0.180}
{"distance_angstrom": 3.99, "interaction_energy_ev": -0.150}
{"distance_angstrom": 4.29, "interaction_energy_ev": -0.123}
{"distance_angstrom": 4.79, "interaction_energy_ev": -0.086}
{"distance_angstrom": 5.29, "interaction_energy_ev": -0.060}
{"distance_angstrom": 6.29, "interaction_energy_ev": -0.030}
{"distance_angstrom": 7.29, "interaction_energy_ev": -0.018}
{"distance_angstrom": 9.29, "interaction_energy_ev": -0.008}

## O=C[C@@H](O)Cl and O=c1cccc[nH]1, H···O

{"distance_angstrom": 1.26, "interaction_energy_ev": -0.217}
{"distance_angstrom": 1.46, "interaction_energy_ev": -0.669}
{"distance_angstrom": 1.66, "interaction_energy_ev": -0.764}
{"distance_angstrom": 1.86, "interaction_energy_ev": -0.714}
{"distance_angstrom": 2.06, "interaction_energy_ev": -0.614}
{"distance_angstrom": 2.36, "interaction_energy_ev": -0.458}
{"distance_angstrom": 2.66, "interaction_energy_ev": -0.332}
{"distance_angstrom": 3.16, "interaction_energy_ev": -0.194}
{"distance_angstrom": 3.66, "interaction_energy_ev": -0.118}
{"distance_angstrom": 4.66, "interaction_energy_ev": -0.050}
{"distance_angstrom": 5.66, "interaction_energy_ev": -0.024}
{"distance_angstrom": 7.66, "interaction_energy_ev": -0.008}